Calculated reaction enthalpies from bond strengths (isolated molecules, 298.15 K, bond dissociation enthalpies in kJ/mol, machine-learned potential, ±2 kJ/mol):

CC(=O)c1ccc(CN)s1 + [H][H] (hydrogen) -> CN (methylamine) + CC(=O)c1cccs1 (2-acetylthiophene): ΔH -25 kJ/mol
  broken: C-C in CC(=O)c1ccc(CN)s1 419, H-H in [H][H] (hydrogen) 435
  formed: C-H in CN (methylamine) 388, C-H in CC(=O)c1cccs1 (2-acetylthiophene) 491